Bond lengths and angles, calculated (isolated molecules, atoms numbered as in the SMILES, hydrogens last):

**C=C[C@H](O)COC**

bond	length (Å)
C1=C2	1.331
C2-C3	1.493
C3-O4	1.418
C3-C5	1.517
C5-O6	1.412
O6-C7	1.410

angle	value (degrees)
C1-C2-C3	123.7
C2-C3-O4	108.3
C2-C3-C5	110.7
O4-C3-C5	109.5
C3-C5-O6	107.1
C5-O6-C7	112.0

**COc1nccnc1CC(F)(F)F**

bond	length (Å)
C1-O2	1.429
O2-C3	1.340
C3:N4	1.315
N4:C5	1.343
C5:C6	1.378
C6:N7	1.343
N7:C8	1.320
C8-C9	1.500
C9-C10	1.510
C10-F11	1.335
C10-F12	1.339
C10-F13	1.338
C8:C3	1.415

angle	value (degrees)
C1-O2-C3	116.1
O2-C3-N4	120.4
O2-C3-C8	117.0
N4-C3-C8	122.7
C3-N4-C5	116.1
N4-C5-C6	122.0
C5-C6-N7	121.5
C6-N7-C8	117.4
N7-C8-C9	118.4
N7-C8-C3	120.3
C9-C8-C3	121.3
C8-C9-C10	112.5
C9-C10-F11	112.0
C9-C10-F12	110.5

**CC(=O)Nc1cccc(CCCO)c1**

bond	length (Å)
C1-C2	1.508
C2=O3	1.219
C2-N4	1.368
N4-C5	1.414
C5:C6	1.392
C6:C7	1.390
C7:C8	1.391
C8:C9	1.394
C9-C10	1.502
C10-C11	1.537
C11-C12	1.519
C12-O13	1.419
C9:C14	1.392
C14:C5	1.387

angle	value (degrees)
C1-C2-O3	121.7
C1-C2-N4	114.5
O3-C2-N4	123.7
C2-N4-C5	124.5
N4-C5-C6	119.8
N4-C5-C14	120.0
C6-C5-C14	120.2
C5-C6-C7	119.2
C6-C7-C8	120.5
C7-C8-C9	120.3
C8-C9-C10	122.3
C8-C9-C14	118.9
C10-C9-C14	118.6
C9-C10-C11	111.8

**C[Si](C)(C)[C@H](Cc1cccnc1)[C@H](CO)c1ccc[nH]1**

bond	length (Å)
C1-Si2	1.873
Si2-C3	1.869
Si2-C4	1.868
Si2-C5	1.902
C5-C6	1.540
C6-C7	1.507
C7:C8	1.394
C8:C9	1.385
C9:C10	1.392
C10:N11	1.333
N11:C12	1.337
C5-C13	1.551
C13-C14	1.532
C14-O15	1.415
C13-C16	1.498
C16:C17	1.378
C17:C18	1.422
C18:C19	1.372
C19:N20	1.370
C12:C7	1.393
N20:C16	1.375

angle	value (degrees)
C1-Si2-C3	108.7
C1-Si2-C4	109.2
C1-Si2-C5	107.3
C3-Si2-C4	110.4
C3-Si2-C5	110.1
C4-Si2-C5	111.0
Si2-C5-C6	108.4
Si2-C5-C13	112.9
C6-C5-C13	116.5
C5-C6-C7	116.5
C6-C7-C8	122.4
C6-C7-C12	120.8
C8-C7-C12	116.8
C7-C8-C9	119.3